Calculated heats of reaction (gas phase, 298.15 K, ±3 to 6 kJ/mol):

| reaction | type | reaction enthalpy (kJ/mol) | Gibbs energy of reaction (kJ/mol) | log10 K |
| --- | --- | --- | --- | --- |
| C[Si](C)(C)N(C#Cc1cccc2ccccc12)C1CCCNC1 + nitric acid (O[N+](=O)[O-]) = C[Si](C)(C)N(C#Cc1cccc2cccc([N+](=O)[O-])c12)C1CCCNC1 + water (O) | nitration of the aromatic ring with nitric acid | -102.8 | -92.1 | 16.1 |
| C[Si](C)(C)N(C#Cc1cccc2ccccc12)C1CCCNC1 + methane (C) = C#CN(C1CCCNC1)[Si](C)(C)C + 1-methylnaphthalene (Cc1cccc2ccccc12) | exchange of groups with methane | 35.9 | 22.6 | -4.0 |
| C[Si](C)(C)N(C#Cc1cccc2ccccc12)C1CCCNC1 + chlorine (ClCl) = C[Si](C)(C)N(C#Cc1cccc2ccccc12)C1CCCNC1Cl + hydrogen chloride (Cl) | chlorination of a saturated carbon | -150.8 | -145.7 | 25.5 |
| C[Si](C)(C)N(C#Cc1cccc2ccccc12)C1CCCNC1 + chlorine (ClCl) = C[Si](C)(C)N(C#Cc1cccc2ccccc12)C1CCC(Cl)NC1 + hydrogen chloride (Cl) | chlorination of a saturated carbon | -138.0 | -134.0 | 23.5 |
| C[Si](C)(C)N(C#Cc1cccc2ccccc12)C1CCCNC1 + chlorine (ClCl) = C[Si](C)(C)N(C#Cc1cccc2cc(Cl)ccc12)C1CCCNC1 + hydrogen chloride (Cl) | chlorination of the aromatic ring | -124.8 | -121.5 | 21.3 |
| C[Si](C)(C)N(C#Cc1cccc2ccccc12)C1CCCNC1 + nitric acid (O[N+](=O)[O-]) = C[Si](C)(C)N(C#Cc1cc([N+](=O)[O-])cc2ccccc12)C1CCCNC1 + water (O) | nitration of the aromatic ring with nitric acid | -132.1 | -125.3 | 21.9 |
| C[Si](C)(C)N(C#Cc1cccc2ccccc12)C1CCCNC1 + hydrogen ([H][H]) = C[Si](C)(C)N(C=Cc1cccc2ccccc12)C1CCCNC1 | hydrogenation of the C#C bond to C=C | -160.8 | -117.1 | 20.5 |
| C[Si](C)(C)N(C#Cc1cccc2ccccc12)C1CCCNC1 + chlorine (ClCl) = C[Si](C)(C)N(C#Cc1ccc(Cl)c2ccccc12)C1CCCNC1 + hydrogen chloride (Cl) | chlorination of the aromatic ring | -122.7 | -119.8 | 21.0 |
| C[Si](C)(C)N(C(=O)Nc1ccnnc1)C(=O)C(F)(F)c1nnns1 + chlorine (ClCl) = C[Si](C)(C)N(C(=O)Nc1ccnnc1Cl)C(=O)C(F)(F)c1nnns1 + hydrogen chloride (Cl) | chlorination of the aromatic ring | -127.9 | -123.8 | 21.7 |
| C[Si](C)(C)N(C(=O)Nc1ccnnc1)C(=O)C(F)(F)c1nnns1 + water (O) = C[Si](C)(C)N(C(=O)O)C(=O)C(F)(F)c1nnns1 + Nc1ccnnc1 | hydrolysis of the C(=O)-N bond | 17.5 | 7.9 | -1.4 |
| C[Si](C)(C)N(C(=O)Nc1ccnnc1)C(=O)C(F)(F)c1nnns1 + chlorine (ClCl) = C[Si](C)(C)N(C(=O)Nc1cnncc1Cl)C(=O)C(F)(F)c1nnns1 + hydrogen chloride (Cl) | chlorination of the aromatic ring | -109.9 | -106.9 | 18.7 |
| C[Si](C)(C)N(C(=O)Nc1ccnnc1)C(=O)C(F)(F)c1nnns1 + chlorine (ClCl) = C[Si](C)(CCl)N(C(=O)Nc1ccnnc1)C(=O)C(F)(F)c1nnns1 + hydrogen chloride (Cl) | chlorination of a saturated carbon | -102.7 | -99.8 | 17.5 |
| C[Si](C)(C)N(C(=O)Nc1ccnnc1)C(=O)C(F)(F)c1nnns1 + methane (C) = C[Si](C)(C)N(C(=O)Nc1ccnnc1)C(=O)C(F)F + Cc1nnns1 | exchange of groups with methane | -4.9 | -19.0 | 3.3 |
| C[Si](C)(C)N(C(=O)Nc1ccnnc1)C(=O)C(F)(F)c1nnns1 + nitric acid (O[N+](=O)[O-]) = C[Si](C)(C)N(C(=O)Nc1cnnc([N+](=O)[O-])c1)C(=O)C(F)(F)c1nnns1 + water (O) | nitration of the aromatic ring with nitric acid | -97.6 | -89.9 | 15.7 |
| C[Si](C)(C)N(C(=O)Nc1ccnnc1)C(=O)C(F)(F)c1nnns1 + nitric acid (O[N+](=O)[O-]) = C[Si](C)(C)N(C(=O)Nc1ccnnc1[N+](=O)[O-])C(=O)C(F)(F)c1nnns1 + water (O) | nitration of the aromatic ring with nitric acid | -104.0 | -94.2 | 16.5 |
| C[Si](C)(C)N(C(=O)Nc1ccnnc1)C(=O)C(F)(F)c1nnns1 + methane (C) = CC(F)(F)c1nnns1 + C[Si](C)(C)N(C=O)C(=O)Nc1ccnnc1 | exchange of groups with methane | -44.5 | -58.8 | 10.3 |
| C[Si](C)(C)N1C(CN)C2CCCC21 + chlorine (ClCl) = C[Si](C)(C)N1C(CN)C2CC(Cl)CC21 + hydrogen chloride (Cl) | chlorination of a saturated carbon | -135.3 | -131.7 | 23.1 |
| C[Si](C)(C)N1C(CN)C2CCCC21 + chlorine (ClCl) = C[Si](C)(C)N1C2CCCC2C1C(N)Cl + hydrogen chloride (Cl) | chlorination of a saturated carbon | -148.4 | -145.6 | 25.5 |
| C[Si](C)(C)N1C(CN)C2CCCC21 + methane (C) = CC1C2CCCC2N1[Si](C)(C)C + methylamine (CN) | exchange of groups with methane | 21.8 | 12.7 | -2.2 |
| C[Si](C)(C)N1CCCC(CC23CCCCC2CCCO3)C1 + methane (C) = CC12CCCCC1CCCO2 + CC1CCCN([Si](C)(C)C)C1 | exchange of groups with methane | 3.7 | -12.7 | 2.2 |
| C[Si](C)(C)N1CCCC(CC23CCCCC2CCCO3)C1 + chlorine (ClCl) = C[Si](C)(C)N1CCCC(C(Cl)C23CCCCC2CCCO3)C1 + hydrogen chloride (Cl) | chlorination of a saturated carbon | -110.1 | -105.2 | 18.4 |
| C[Si](C)(C)N1CCCC(CC23CCCCC2CCCO3)C1 + chlorine (ClCl) = C[Si](C)(C)N1CCCC(CC23CCCCC2CCCO3)C1Cl + hydrogen chloride (Cl) | chlorination of a saturated carbon | -150.7 | -147.1 | 25.8 |
| C[Si](C)(C)N1CCCC1 + chlorine (ClCl) = C[Si](C)(C)N1CCC(Cl)C1 + hydrogen chloride (Cl) | chlorination of a saturated carbon | -131.0 | -126.6 | 22.2 |
| C[Si](C)(C)N1CCCC1 + chlorine (ClCl) = C[Si](C)(CCl)N1CCCC1 + hydrogen chloride (Cl) | chlorination of a saturated carbon | -111.0 | -107.9 | 18.9 |